# Bond dissociation enthalpy by substituent, calculated (isolated molecules, 298.15 K, machine-learned potential, ±0.5 kcal/mol)

| substituent | molecule | product | bond dissociation enthalpy (kcal/mol) |
| --- | --- | --- | --- |
| chloromethyl | CC(=O)CBCCl | CC(=O)C[B]CCl + [H] | 103.4 |
| ethynyl | C#CBCC(C)=O | C#C[B]CC(C)=O + [H] | 100.7 |
| difluoromethyl | CC(=O)CBC(F)F | CC(=O)C[B]C(F)F + [H] | 105.4 |
| 2-thienyl | CC(=O)CBc1cccs1 | CC(=O)C[B]c1cccs1 + [H] | 104.4 |
| propargyl | C#CCBCC(C)=O | C#CC[B]CC(C)=O + [H] | 104.9 |
| trimethylsilyl | CC(=O)CB[Si](C)(C)C | CC(=O)C[B][Si](C)(C)C + [H] | 99.3 |
| H | BCC(C)=O | [BH]CC(C)=O + [H] | 104.6 |

| substituent | molecule | product | bond dissociation enthalpy (kcal/mol) |
| --- | --- | --- | --- |
| amino | COc1ccc(N)cc1 | COc1[c]cc(N)cc1 + [H] | 112.4 |
| isopropyl | COc1ccc(C(C)C)cc1 | COc1[c]cc(C(C)C)cc1 + [H] | 112.4 |
| formyl | COc1ccc(C=O)cc1 | COc1[c]cc(C=O)cc1 + [H] | 112.6 |
| trifluoromethyl | COc1ccc(C(F)(F)F)cc1 | COc1[c]cc(C(F)(F)F)cc1 + [H] | 113.2 |
| acetamido | COc1ccc(NC(C)=O)cc1 | COc1[c]cc(NC(C)=O)cc1 + [H] | 112.5 |
| methylsulfonyl | COc1ccc(S(C)(=O)=O)cc1 | COc1[c]cc(S(C)(=O)=O)cc1 + [H] | 113.0 |
| bromo | COc1ccc(Br)cc1 | COc1[c]cc(Br)cc1 + [H] | 112.7 |
| hydroxy | COc1ccc(O)cc1 | COc1[c]cc(O)cc1 + [H] | 112.6 |
| vinyl | C=Cc1ccc(OC)cc1 | C=Cc1c[c]c(OC)cc1 + [H] | 112.6 |
| 2-furyl | 2-(4-methoxyphenyl)furan, COc1ccc(-c2ccco2)cc1 | COc1[c]cc(-c2ccco2)cc1 + [H] | 112.6 |
| tert-butyl | COc1ccc(C(C)(C)C)cc1 | COc1[c]cc(C(C)(C)C)cc1 + [H] | 112.2 |
| carboxy | COc1ccc(C(=O)O)cc1 | COc1[c]cc(C(=O)O)cc1 + [H] | 112.9 |
| acetyl | COc1ccc(C(C)=O)cc1 | COc1[c]cc(C(C)=O)cc1 + [H] | 112.4 |
| chloromethyl | COc1ccc(CCl)cc1 | COc1[c]cc(CCl)cc1 + [H] | 112.7 |
| cyano | COc1ccc(C#N)cc1 | COc1[c]cc(C#N)cc1 + [H] | 113.2 |
| nitro | COc1ccc([N+](=O)[O-])cc1 | COc1[c]cc([N+](=O)[O-])cc1 + [H] | 113.3 |
| methylthio | COc1ccc(SC)cc1 | COc1[c]cc(SC)cc1 + [H] | 112.4 |
| phenyl | (4-methoxyphenyl)benzene, COc1ccc(-c2ccccc2)cc1 | COc1[c]cc(-c2ccccc2)cc1 + [H] | 112.5 |
| dimethylamino | COc1ccc(N(C)C)cc1 | COc1[c]cc(N(C)C)cc1 + [H] | 112.2 |
| fluoro | COc1ccc(F)cc1 | COc1[c]cc(F)cc1 + [H] | 112.9 |